Electron affinities of radicals, computed (isolated molecules, 298.15 K, ±0.4 kcal/mol)

radical	anion	electron affinity (kcal/mol)
CC[C](C)C#N	CC[C-](C)C#N	26.7
CC[C](C)C(=O)O	CC[C-](C)C(=O)O	34.0
CCC(C)C([O])=O	CCC(C)C(=O)[O-]	78.0
CC[C](C)C(C)=O	CC[C-](C)C(C)=O	32.7
[CH2]C(=O)C(C)CC	[CH2-]C(=O)C(C)CC	44.1
CC[C](C)C(N)=O	CC[C-](C)C(N)=O	28.9
CCC(C)C([NH])=O	CCC(C)C([NH-])=O	66.2